## Acidities, computed (isolated molecules, 298.15 K, machine-learned potential, ±0.6 kcal/mol)

### CC(C)(C)c1ccc2c(N)c[nH]c2c1

| ion formed | atom | deprotonation enthalpy (kcal/mol) |
| --- | --- | --- |
| CC(C)(C)c1ccc2c(N)c[n-]c2c1 | N | 351.2 |
| CC(C)(C)c1ccc2c([NH-])c[nH]c2c1 | N | 373.0 |

### CC(C)(C)c1ccc2c(S(C)(=O)=O)c[nH]c2c1

| ion formed | atom | deprotonation enthalpy (kcal/mol) |
| --- | --- | --- |
| CC(C)(C)c1ccc2c(S(C)(=O)=O)c[n-]c2c1 | N | 331.9 |
| [CH2-]S(=O)(=O)c1c[nH]c2cc(C(C)(C)C)ccc12 | C | 367.4 |

### CC(C)(C)c1ccc2cc[nH]c2c1

| ion formed | atom | deprotonation enthalpy (kcal/mol) |
| --- | --- | --- |
| CC(C)(C)c1ccc2cc[n-]c2c1 | N | 349.6 |

### CC(C)c1c[nH]c2cc(C(=O)O)ccc12

| ion formed | atom | deprotonation enthalpy (kcal/mol) |
| --- | --- | --- |
| CC(C)c1c[n-]c2cc(C(=O)O)ccc12 | N | 340.8 |
| CC(C)c1c[nH]c2cc(C(=O)[O-])ccc12 | O | 342.3 |

### CC(C)c1c[nH]c2cc(C(C)(C)C)ccc12

| ion formed | atom | deprotonation enthalpy (kcal/mol) |
| --- | --- | --- |
| CC(C)c1c[n-]c2cc(C(C)(C)C)ccc12 | N | 349.7 |

### CC(C)c1c[nH]c2cc(C(N)=O)ccc12

| ion formed | atom | deprotonation enthalpy (kcal/mol) |
| --- | --- | --- |
| CC(C)c1c[n-]c2cc(C(N)=O)ccc12 | N | 341.9 |
| CC(C)c1c[nH]c2cc(C([NH-])=O)ccc12 | N | 356.0 |